Enthalpies of isomers (computed, isolated molecules, 298.15 K, ±1 kJ/mol)

**C2H8OSSi**

isomer	ΔH relative to the lowest isomer listed (kJ/mol)
OCSC[SiH3]	0.0
C[S@@](=O)C[SiH3]	41.6

**C7H9N3O2S**

isomer	ΔH relative to the lowest isomer listed (kJ/mol)
CSc1n[nH]c(C(C)=O)c1/C=N/O	0.0
CSc1n[nH]c(C(C)=O)c1/C=N\O	8.5

**C7H12O4S**

isomer	ΔH relative to the lowest isomer listed (kJ/mol)
CS(=O)(=O)[C@@H]1CCC(=O)[C@H](O)C1	0.0
CS(=O)(=O)[C@@H]1CCC(=O)[C@@H](O)C1	0.4